Tautomeric equilibria (calculated, gas phase, 298.15 K, from a machine-learned potential, ±1.2 kJ/mol)

tautomer A	tautomer B	ΔH (A to B) (kJ/mol)	ΔG (A to B) (kJ/mol)
COc1cc(O)no1	COc1cc(=O)[nH]o1	7.5	7.5
CSC(=O)Cc1ccc(F)cc1	CSC(O)=Cc1ccc(F)cc1	68.7	69.2
O=C(CO)NO	O=CC(O)NO	53.1	54.8
O=C(CO)NO	OCC(O)=NO	10.4	8.5
O=C(CO)NO	OC=C(O)NO	88.6	87.9
O=C(CO)NO	O=NC(O)CO	99.5	100.3